# Calculated enthalpies of isomers of C9H20N2O4S2Si (isolated molecules, 298.15 K, machine-learned potential, ±1.2 kJ/mol)

isomer	enthalpy above the lowest of these (kJ/mol)
C[Si](C)(C)[C@]1(S(=O)(=O)NC=O)C[C@H](NO)CCS1	0.0
C[Si](C)(C)[C@]1(S(=O)(=O)NC=O)C[C@@H](NO)CCS1	8.8